## Computed torsional energies (isolated molecules, the rest relaxed at each angle, atoms numbered as in the SMILES, hydrogens last, ±0.4 kJ/mol)

### ClCC(Cl)Cl

Cl1-C2-C3-Cl4 angle (degrees)  torsional energy (kJ/mol)
0                              31
30                             16
60                             0
90                             6
120                            17
150                            5
180                            0
210                            5
240                            17
270                            6
300                            0
330                            16

### CSCC#N

C1-S2-C3-C4 angle (degrees)  torsional energy (kJ/mol)
0                            12
30                           6
60                           0
90                           6
120                          13
150                          11
180                          8
210                          11
240                          13
270                          6
300                          0
330                          6

### CO[SiH2]Br

C1-O2-Si3-Br4 angle (degrees)  torsional energy (kJ/mol)
0                              7
30                             4
60                             0
90                             3
120                            10
150                            11
180                            11
210                            11
240                            10
270                            3
300                            0
330                            4

### C[C@@](N)(Cl)C#N

C1-C2-N3-H10 angle (degrees)  torsional energy (kJ/mol)
0                             21
30                            6
60                            0
90                            9
120                           21
150                           17
180                           11
210                           14
240                           19
270                           20
300                           20
330                           24